Calculated conformers (isolated molecules, atoms numbered as in the SMILES, hydrogens last, machine-learned potential, ±0.4 kJ/mol)

**ONc1cncnc1C(F)F**

{"conformer": "1", "shape": "H12-O1-N2-C3 -123°; O1-N2-C3-C4 25°; N7-C8-C9-F10 113°", "delta_e_kj_per_mol": 0.0}
{"conformer": "2", "shape": "H12-O1-N2-C3 122°; O1-N2-C3-C4 -13°; N7-C8-C9-F10 6°", "delta_e_kj_per_mol": 9.6}
{"conformer": "3", "shape": "H12-O1-N2-C3 -64°; O1-N2-C3-C4 -27°; N7-C8-C9-F10 125°", "delta_e_kj_per_mol": 12.4}
{"conformer": "4", "shape": "H12-O1-N2-C3 -119°; O1-N2-C3-C4 -137°; N7-C8-C9-F10 -132°", "delta_e_kj_per_mol": 15.9}
{"conformer": "5", "shape": "H12-O1-N2-C3 103°; O1-N2-C3-C4 91°; N7-C8-C9-F10 -116°", "delta_e_kj_per_mol": 19.8}

**ONc1cncnn1**

{"conformer": "1", "shape": "H9-O1-N2-C3 127°; O1-N2-C3-C4 -36°", "delta_e_kj_per_mol": 0.0}
{"conformer": "2", "shape": "H9-O1-N2-C3 7°; O1-N2-C3-C4 170°; hydrogen bond O1-H···N8 1.93 Å", "delta_e_kj_per_mol": 7.1}

**ONc1cnnc([C@H](F)CC[C@]2(O)CCCN2)c1**

{"conformer": "1", "shape": "H19-O1-N2-C3 121°; O1-N2-C3-C4 161°; N6-C7-C8-F9 -157°; C7-C8-C10-C11 -60°; C8-C10-C11-C12 -71°; hydrogen bond N17-H···N6 2.18 Å", "delta_e_kj_per_mol": 0.0}
{"conformer": "2", "shape": "H19-O1-N2-C3 -122°; O1-N2-C3-C4 26°; N6-C7-C8-F9 -159°; C7-C8-C10-C11 -56°; C8-C10-C11-C12 -67°; hydrogen bond O13-H···N6 2.04 Å", "delta_e_kj_per_mol": 3.3}
{"conformer": "3", "shape": "H19-O1-N2-C3 -122°; O1-N2-C3-C4 26°; N6-C7-C8-F9 -159°; C7-C8-C10-C11 -56°; C8-C10-C11-C12 -68°; hydrogen bond O13-H···N6 2.11 Å", "delta_e_kj_per_mol": 4.0}
{"conformer": "4", "shape": "H19-O1-N2-C3 -122°; O1-N2-C3-C4 26°; N6-C7-C8-F9 -163°; C7-C8-C10-C11 -178°; C8-C10-C11-C12 -176°", "delta_e_kj_per_mol": 5.7}
{"conformer": "5", "shape": "H19-O1-N2-C3 121°; O1-N2-C3-C4 -28°; N6-C7-C8-F9 -176°; C7-C8-C10-C11 58°; C8-C10-C11-C12 179°", "delta_e_kj_per_mol": 7.4}